Computed conformers (isolated molecules, atoms numbered as in the SMILES, hydrogens last, ±0.1 kcal/mol)

C[C@@H](N=O)[C@H]1CO1:

| conformer | shape | energy above the lowest (kcal/mol) |
| --- | --- | --- |
| 1 | C1-C2-N3-O4 -107°; C1-C2-C5-C6 96° | 0.00 |
| 2 | C1-C2-N3-O4 -125°; C1-C2-C5-C6 -38° | 0.90 |
| 3 | C1-C2-N3-O4 1°; C1-C2-C5-C6 88° | 1.03 |
| 4 | C1-C2-N3-O4 -95°; C1-C2-C5-C6 -127° | 1.05 |
| 5 | C1-C2-N3-O4 118°; C1-C2-C5-C6 -20° | 1.14 |

C[C@@H](N=O)OC(F)(F)F:

| conformer | shape | energy above the lowest (kcal/mol) |
| --- | --- | --- |
| 1 | C1-C2-N3-O4 119°; C1-C2-O5-C6 146°; C2-O5-C6-F7 52° | 0.00 |
| 2 | C1-C2-N3-O4 -85°; C1-C2-O5-C6 157°; C2-O5-C6-F7 53° | 0.10 |
| 3 | C1-C2-N3-O4 130°; C1-C2-O5-C6 -39°; C2-O5-C6-F7 -164° | 2.40 |
| 4 | C1-C2-N3-O4 -65°; C1-C2-O5-C6 -42°; C2-O5-C6-F7 -165° | 2.78 |